Reaction energies (calculated, isolated molecules, 298.15 K, ±0.6 kcal/mol)

reaction	type	ΔH (kcal/mol)	Gibbs energy of reaction (kcal/mol)
C#Cc1cscc1C#N + chlorine (ClCl) ⇌ C#Cc1csc(Cl)c1C#N + hydrogen chloride (Cl)	chlorination of the aromatic ring	-23.8	-23.4
C#Cc1cscc1C(=O)O + hydrogen ([H][H]) ⇌ C=Cc1cscc1C(=O)O	hydrogenation of the C#C bond to C=C	-42.4	-33.5
C#Cc1cscc1C(=O)OC + nitric acid (O[N+](=O)[O-]) ⇌ C#Cc1c(C(=O)OC)csc1[N+](=O)[O-] + water (O)	nitration of the aromatic ring with nitric acid	-22.2	-21.0